## Geometry and vibrations, computed (gas phase, Å, at the energy minimum)

### S[C@@H]1C=C[C@H](c2cccs2)C=C1, C10H10S2

22
C10H10S2
S 0.00 2.03 3.12
C 1.27 1.03 2.23
C 1.54 1.61 0.88
C 1.34 0.93 -0.25
C 0.84 -0.48 -0.31
C -0.43 -0.58 -1.10
C -0.66 -1.26 -2.27
C -1.99 -1.12 -2.74
C -2.76 -0.34 -1.93
S -1.86 0.23 -0.58
C 0.67 -1.08 1.06
C 0.87 -0.40 2.19
H -0.98 1.78 2.25
H 2.15 1.16 2.87
H 1.88 2.63 0.85
H 1.53 1.41 -1.20
H 1.57 -1.09 -0.86
H 0.11 -1.83 -2.76
H -2.36 -1.58 -3.65
H -3.79 -0.07 -2.04
H 0.35 -2.11 1.10
H 0.71 -0.89 3.15

Frequencies (harmonic, cm-1): 15, 29, 106, 124, 217, 250, 275, 290, 301, 446, 452, 536, 537, 577, 607, 614, 664, 709, 723, 752, 758, 809, 840, 875, 898, 913, 923, 960, 993, 996, 1003, 1017, 1059, 1098, 1114, 1182, 1187, 1220, 1224, 1247, 1302, 1339, 1358, 1395, 1403, 1440, 1481, 1575, 1680, 1724, 2691, 3007, 3039, 3164, 3165, 3186, 3188, 3205, 3224, 3254
Zero-point energy: 106.3 kcal/mol
Entropy at 298.15 K (vibrations below 60 cm^-1 counted as 60): 435.3 J/(mol K)
Rotational constants (GHz): 1.550, 0.455, 0.405

### [SiH3][C@@H]1C=C[C@H](c2cccs2)C=C1, C10H12SSi

24
C10H12SSi
Si -2.21 -1.34 -2.00
C -0.51 -1.93 -1.43
C -0.51 -2.12 0.05
C 0.22 -1.38 0.89
C 1.16 -0.29 0.45
C 0.77 1.04 1.04
C 1.49 1.82 1.90
C 0.82 3.03 2.26
C -0.40 3.14 1.66
S -0.74 1.79 0.66
C 1.27 -0.23 -1.05
C 0.54 -0.97 -1.88
H -3.24 -2.32 -1.60
H -2.51 -0.03 -1.38
H -2.22 -1.20 -3.47
H -0.36 -2.90 -1.93
H -1.16 -2.89 0.46
H 0.15 -1.56 1.96
H 2.15 -0.50 0.87
H 2.47 1.54 2.26
H 1.23 3.77 2.93
H -1.11 3.94 1.75
H 2.00 0.47 -1.45
H 0.69 -0.86 -2.95

Frequencies (harmonic, cm-1): 18, 49, 101, 110, 155, 175, 222, 290, 297, 430, 437, 504, 534, 580, 603, 604, 609, 650, 662, 709, 745, 751, 792, 836, 839, 875, 905, 912, 917, 939, 961, 962, 991, 994, 997, 1008, 1060, 1098, 1101, 1136, 1183, 1190, 1225, 1228, 1309, 1330, 1350, 1397, 1399, 1440, 1480, 1573, 1673, 1720, 2241, 2246, 2268, 2999, 3003, 3153, 3153, 3175, 3177, 3203, 3222, 3253
Zero-point energy: 116.0 kcal/mol
Entropy at 298.15 K (vibrations below 60 cm^-1 counted as 60): 448.6 J/(mol K)
Rotational constants (GHz): 1.478, 0.470, 0.413

### [SiH3][C@@H]1C=C[C@@H](c2cccs2)C=C1, C10H12SSi

24
C10H12SSi
Si 0.69 0.25 -3.76
C -0.08 1.00 -2.21
C 0.99 1.28 -1.20
C 1.16 0.57 -0.09
C 0.26 -0.56 0.33
C -0.14 -0.44 1.78
C 0.13 -1.29 2.81
C -0.41 -0.86 4.05
C -1.08 0.32 3.93
S -1.06 0.91 2.33
C -0.95 -0.66 -0.56
C -1.11 0.06 -1.68
H 1.35 -1.02 -3.41
H 1.69 1.18 -4.32
H -0.36 0.01 -4.77
H -0.56 1.94 -2.52
H 1.68 2.09 -1.42
H 1.96 0.82 0.59
H 0.82 -1.50 0.27
H 0.69 -2.21 2.67
H -0.31 -1.40 4.98
H -1.59 0.88 4.71
H -1.73 -1.34 -0.24
H -2.02 -0.06 -2.26

Frequencies (harmonic, cm-1): 27, 28, 80, 94, 164, 181, 216, 316, 321, 401, 425, 527, 534, 580, 596, 608, 614, 644, 663, 710, 744, 750, 789, 834, 840, 874, 909, 913, 925, 941, 960, 962, 983, 987, 996, 1012, 1059, 1098, 1102, 1137, 1183, 1191, 1223, 1228, 1304, 1323, 1338, 1396, 1396, 1438, 1481, 1576, 1670, 1719, 2241, 2246, 2261, 2992, 3018, 3156, 3156, 3177, 3178, 3205, 3223, 3253
Zero-point energy: 116.0 kcal/mol
Entropy at 298.15 K (vibrations below 60 cm^-1 counted as 60): 450.6 J/(mol K)
Rotational constants (GHz): 2.323, 0.349, 0.343

### [SiH3][C@@H]1C=C[C@H](c2ccncc2)C=C1, C11H13NSi

26
C11H13NSi
Si 1.20 0.68 3.06
C 1.35 -0.88 2.00
C 2.08 -0.58 0.74
C 1.53 -0.66 -0.48
C 0.11 -1.10 -0.73
C -0.69 -0.01 -1.42
C -1.23 -0.19 -2.68
C -1.95 0.84 -3.27
N -2.16 2.02 -2.69
C -1.64 2.19 -1.47
C -0.90 1.22 -0.80
C -0.56 -1.54 0.54
C -0.01 -1.45 1.75
H 0.52 0.36 4.33
H 0.42 1.70 2.33
H 2.55 1.22 3.35
H 1.94 -1.58 2.61
H 3.11 -0.26 0.82
H 2.12 -0.41 -1.35
H 0.13 -1.95 -1.42
H -1.09 -1.13 -3.21
H -2.37 0.71 -4.26
H -1.82 3.15 -1.01
H -0.51 1.42 0.19
H -1.56 -1.96 0.44
H -0.57 -1.80 2.62

Frequencies (harmonic, cm-1): 16, 52, 95, 122, 154, 173, 238, 271, 288, 384, 428, 432, 508, 565, 582, 591, 616, 647, 677, 708, 746, 767, 826, 832, 876, 886, 914, 920, 942, 960, 962, 979, 994, 996, 1000, 1004, 1010, 1012, 1090, 1102, 1105, 1140, 1186, 1224, 1226, 1239, 1250, 1302, 1330, 1355, 1375, 1400, 1439, 1447, 1529, 1611, 1644, 1672, 1720, 2245, 2251, 2260, 3000, 3002, 3152, 3153, 3168, 3172, 3174, 3175, 3187, 3196
Zero-point energy: 129.6 kcal/mol
Entropy at 298.15 K (vibrations below 60 cm^-1 counted as 60): 451.7 J/(mol K)
Rotational constants (GHz): 1.486, 0.418, 0.373

### C1=CC([C@H]2CO2)C=CN1, C7H9NO

18
C7H9NO
C 1.18 1.58 -0.71
C -0.08 1.27 -0.37
C -0.56 -0.16 -0.26
C -0.79 -0.53 1.19
C -2.10 -0.39 1.81
O -1.61 -1.68 1.41
C 0.44 -1.08 -0.90
C 1.68 -0.69 -1.21
N 2.13 0.61 -1.01
H 1.53 2.60 -0.76
H -0.76 2.07 -0.14
H -1.53 -0.27 -0.76
H 0.09 -0.49 1.82
H -2.93 -0.02 1.22
H -2.18 -0.24 2.88
H 0.16 -2.11 -1.06
H 2.41 -1.37 -1.64
H 2.94 0.90 -1.52

Frequencies (harmonic, cm-1): 63, 75, 174, 296, 316, 397, 405, 520, 552, 624, 628, 730, 753, 853, 856, 907, 944, 951, 964, 987, 1023, 1045, 1098, 1138, 1140, 1159, 1181, 1223, 1241, 1282, 1296, 1344, 1400, 1441, 1455, 1509, 1530, 1679, 1734, 3003, 3108, 3126, 3190, 3198, 3203, 3214, 3218, 3667
Zero-point energy: 94.1 kcal/mol
Entropy at 298.15 K (vibrations below 60 cm^-1 counted as 60): 370.7 J/(mol K)
Rotational constants (GHz): 3.969, 1.124, 0.947

### C1=CC(c2ccco2)C=CN1, C9H9NO

20
C9H9NO
C -1.39 0.81 -1.97
C -1.09 1.05 -0.69
C 0.29 0.82 -0.11
C 0.23 -0.02 1.12
C 0.57 0.22 2.42
C 0.27 -0.98 3.14
C -0.24 -1.84 2.23
O -0.27 -1.28 1.00
C 1.18 0.19 -1.16
C 0.79 -0.01 -2.42
N -0.45 0.37 -2.90
H -2.38 0.98 -2.37
H -1.86 1.42 -0.04
H 0.72 1.77 0.21
H 0.99 1.13 2.80
H 0.41 -1.17 4.19
H -0.60 -2.85 2.30
H 2.18 -0.11 -0.86
H 1.45 -0.47 -3.15
H -0.78 -0.05 -3.74

Frequencies (harmonic, cm-1): 38, 48, 110, 193, 333, 339, 345, 457, 485, 602, 611, 624, 702, 713, 744, 749, 812, 815, 874, 894, 911, 941, 949, 955, 990, 1027, 1029, 1031, 1104, 1142, 1183, 1224, 1232, 1243, 1264, 1323, 1325, 1395, 1425, 1455, 1513, 1547, 1632, 1684, 1739, 2977, 3192, 3193, 3215, 3216, 3255, 3266, 3290, 3677
Zero-point energy: 101.5 kcal/mol
Entropy at 298.15 K (vibrations below 60 cm^-1 counted as 60): 395.5 J/(mol K)
Rotational constants (GHz): 3.015, 0.695, 0.685